Geometry, calculated (isolated molecules, Å, at the energy minimum):

35
C11H22N2
C 0.0602 -0.4178 -0.6199
H -1.5882 1.3258 3.0118
H 0.3939 2.3497 -2.4145
H -2.1454 0.4485 1.6018
H 2.5231 1.1387 -3.4092
H 0.7999 2.9012 0.0284
H -0.5295 -3.2617 1.0685
H 2.6773 0.4425 -1.8166
C 0.9437 -0.2160 -2.9253
H 0.5778 -0.0102 -3.9327
H -1.7992 -0.6327 3.9203
N -1.1842 -0.6898 3.1211
C -1.3199 0.5251 2.3233
H -1.0227 1.3580 -0.2535
H -0.8649 -0.9281 -2.3687
H 0.2633 1.9176 1.9358
C -0.8880 -1.5003 -0.0935
H -1.9044 -1.0981 -0.0539
H 1.9977 2.9311 -1.9971
H -1.3821 -2.7359 3.1244
C -0.5263 -2.1844 1.2389
H 1.4541 -1.1896 -2.9580
C -0.0566 0.9529 0.0674
C 1.9533 0.8572 -2.5224
C 1.0419 1.9214 -0.3917
H 1.0863 -0.7923 -0.4836
C 1.3124 2.0880 -1.8865
C -0.0193 0.9182 1.5990
H 0.4894 -1.9298 1.5451
C -1.4741 -1.9217 2.4048
H 0.7798 0.2591 1.9431
H -2.5058 -1.9443 2.0180
H -0.9060 -2.2763 -0.8623
N -0.2183 -0.2210 -2.0491
H 1.9807 1.6151 0.0864
SMILES: C1CC[C@@H]2CCNCCC[C@H]2NC1

26
C9H16O
C -0.4360 2.1493 0.0256
H -1.8866 2.2115 1.6425
H 0.9370 -1.2995 1.6192
H 0.6396 2.3107 -0.0396
H 0.6717 -2.9248 1.0230
C 0.2856 0.2980 -1.5843
C -0.8187 0.8240 -0.6679
H -1.7008 0.9840 -1.2907
H 1.2329 -2.2493 -1.2649
H -0.9319 3.0109 -0.4183
H 0.5180 1.0989 -2.2909
C -0.8403 1.9263 1.4788
C 1.5750 -0.1661 -0.9044
H -1.4654 -2.0305 1.2860
H -1.2040 -1.9789 -0.4440
C -1.2410 -0.0746 0.5204
H 1.8204 0.4872 -0.0630
H 2.3951 -0.0688 -1.6183
O -0.6847 0.5336 1.6828
C -0.8735 -1.5486 0.5059
H 2.5367 -1.9240 -0.1421
H -2.3350 -0.0055 0.6009
H -0.2159 2.4455 2.2012
C 1.5286 -1.6126 -0.4247
H -0.1055 -0.5274 -2.1863
C 0.5987 -1.8694 0.7530
SMILES: C1CC[C@@H]2CCO[C@@H]2CC1

26
C9H16O
H 0.3757 -1.6358 2.6561
H -1.3422 2.3808 -0.1908
C 0.2359 -0.8398 1.9230
H -1.7024 -0.6352 2.8120
H -1.7664 -1.1766 1.1521
C -1.5121 0.9612 1.4127
H -0.9250 1.6100 2.0695
H 0.9357 1.3670 0.2017
H 0.7607 0.0309 2.3243
O 0.4334 1.5134 -1.7846
H -2.5594 1.2037 1.6022
C -1.2519 -0.4881 1.8290
C 0.1969 0.9431 -0.4906
H 1.9834 -1.1344 0.7093
C 0.9042 -1.2784 0.6144
C 0.8765 0.5058 -2.6904
H 1.3748 -1.5920 -2.3303
H 2.3992 -0.4242 -1.4804
H -0.5347 -0.9973 -0.9556
H -1.9095 0.8022 -0.7051
H 0.7515 -2.3506 0.4725
C 0.4189 -0.5624 -0.6400
H 1.6387 0.9403 -3.3349
C -1.2042 1.3090 -0.0403
C 1.3826 -0.6294 -1.8212
H 0.0397 0.1767 -3.3145
SMILES: C1CC[C@@H]2CCO[C@H]2CC1

28
C9H17NO
C -0.8392 0.5426 -2.3428
H 1.4899 1.0782 1.3352
N -0.3777 -1.1952 1.5379
H -1.6650 0.4384 2.0310
C -1.3620 -0.1859 1.1792
C 2.0742 -0.5803 0.0776
H -0.2638 1.5205 0.4156
H -0.8359 -1.9292 2.0568
C -0.8980 0.7171 0.0385
C 1.7964 0.0383 1.4543
H 1.7077 -0.3517 -2.0198
H -0.8184 -0.1409 -3.1906
O -2.0452 1.3596 -0.5341
H -0.3394 1.4707 -2.6277
H 1.8349 -1.6452 0.1049
H -0.4566 -1.1030 -1.0097
H -2.8444 -0.0686 -1.8153
H 1.5872 1.1422 -1.1143
H 3.1418 -0.5011 -0.1352
C 0.7725 -0.7268 2.2963
H -2.7708 1.5981 -2.4213
H 1.2612 -1.6164 2.6967
C 1.3308 0.0773 -1.0873
H 2.7186 0.0720 2.0372
H 0.4794 -0.1034 3.1539
C -0.1877 -0.0471 -1.0906
C -2.2379 0.8445 -1.8462
H -2.2522 -0.7048 0.8198
SMILES: C1CC[C@@H]2CCO[C@H]2CNC1

29
C10H18O
C 0.4378 2.4316 1.5069
H -0.1699 -1.8907 1.0319
O -0.4377 1.7565 2.3923
C 1.2147 0.2083 -0.6599
H 1.9156 0.9998 -0.9371
H -1.0325 2.7749 0.0146
H 1.6336 -0.2681 0.2311
H -1.1226 -0.0873 2.8313
H -1.5970 -1.3243 -1.5881
C 1.1550 -0.7983 -1.8079
C -0.0476 2.3066 0.0759
H 2.1703 -1.0427 -2.1277
C -0.1523 0.8420 -0.3634
C -0.4716 0.3765 2.0906
H -1.4558 -2.9473 -0.9570
H 1.4514 2.0207 1.6096
H 0.5348 -0.0479 2.2154
H 0.4580 3.4710 1.8284
H -0.7118 0.8314 -1.3032
C 0.4250 -2.1017 -1.5010
C -1.0175 -1.4434 0.5006
C -0.9771 0.0774 0.6833
H 0.6203 2.8532 -0.5935
H -1.9115 -1.8149 1.0054
C -0.9894 -1.9609 -0.9387
H 0.6731 -0.3109 -2.6610
H 1.0154 -2.6803 -0.7838
H -1.9990 0.4646 0.6221
H 0.3884 -2.6956 -2.4170
SMILES: C1CC[C@@H]2CCOC[C@@H]2CC1

29
C10H18O
C -0.4298 -2.5157 0.0605
C -0.3795 -1.6968 -1.2189
H 0.7180 -2.0208 2.5943
O 0.8643 -2.6276 0.6274
H 1.9768 2.0070 0.5215
H 1.8878 -0.2836 -0.4363
H 1.4587 1.9995 -1.1572
H -2.2259 0.2803 -1.4519
H -1.8512 0.2122 0.2542
C 0.7148 -0.2643 1.3529
C -1.2637 2.0569 -0.6965
C 1.1612 1.7147 -0.1434
H 0.0503 3.5399 0.1592
H -1.3034 -1.8611 -1.7819
C -0.1167 2.4636 0.2227
C -1.4650 0.5440 -0.7137
H -0.3373 -0.1436 1.6100
H -1.1423 -2.1098 0.7856
C 0.9677 0.1959 -0.0881
C -0.1674 -0.1907 -1.0578
H 2.2428 -1.7288 1.7516
H -2.1856 2.5598 -0.4006
H 1.2609 0.3843 2.0439
H -0.7491 -3.5310 -0.1747
H 0.4341 -2.1164 -1.8144
H 0.1387 0.1835 -2.0421
C 1.1589 -1.6918 1.6457
H -0.3849 2.2502 1.2609
H -1.0332 2.3903 -1.7131
SMILES: C1CC[C@H]2CCOCC[C@H]2C1